Electron affinities of radicals, computed (gas phase, 298.15 K, machine-learned potential, ±0.03 eV):

{"radical": "COc1ccc(CSSC[CH]C(=O)O)cc1", "anion": "COc1ccc(CSSC[CH-]C(=O)O)cc1", "electron_affinity_ev": 2.297}
{"radical": "COc1ccc(CSSCCC([O])=O)cc1", "anion": "COc1ccc(CSSCCC(=O)[O-])cc1", "electron_affinity_ev": 3.822}
{"radical": "CP(C)CSS[CH]C#N", "anion": "CP(C)CSS[CH-]C#N", "electron_affinity_ev": 2.562}